**Reaction enthalpies from bond strengths, calculated (gas phase, 298.15 K, bond dissociation enthalpies in kJ/mol, ±2 kJ/mol)**

CC(=O)CNS(=O)(=O)CC(F)(F)F + hydrogen bromide (Br) → bromomethane (CBr) + O=CCNS(=O)(=O)CC(F)(F)F; broken C-C in CC(=O)CNS(=O)(=O)CC(F)(F)F 364.9, Br-H in hydrogen bromide (Br) 364.7; formed C-Br in bromomethane (CBr) 293.5, C-H in O=CCNS(=O)(=O)CC(F)(F)F 379.9; ΔH 729.6 - 673.4 = 56.2 kJ/mol

CC(=O)CNS(=O)(=O)CC=O + water (O) → CC(=O)CO + NS(=O)(=O)CC=O; broken C-N in CC(=O)CNS(=O)(=O)CC=O 359.0, O-H in water (O) 496.4; formed C-O in CC(=O)CO 378.1, N-H in NS(=O)(=O)CC=O 447.5; ΔH 855.4 - 825.6 = 29.8 kJ/mol

CC(=O)CNS(=O)(=O)CCl + chloromethane (CCl) → methane (C) + CC(=O)C(Cl)NS(=O)(=O)CCl; broken H-C in CC(=O)CNS(=O)(=O)CCl 350.9, C-Cl in chloromethane (CCl) 349.7; formed H-C in methane (C) 438.0, C-Cl in CC(=O)C(Cl)NS(=O)(=O)CCl 277.0; ΔH 700.6 - 715.0 = -14.4 kJ/mol

CC(=O)CNS(=O)(=O)CO + bromine (BrBr) → CC(=O)Br + O=S(=O)(CO)NCBr; broken C-C in CC(=O)CNS(=O)(=O)CO 336.0, Br-Br in bromine (BrBr) 192.5; formed C-Br in CC(=O)Br 290.0, C-Br in O=S(=O)(CO)NCBr 278.6; ΔH 528.5 - 568.6 = -40.1 kJ/mol